**Effects of one substituent, computed (isolated molecules, 298.15 K, from a machine-learned potential, ±0.6 kcal/mol)**

Bond dissociation enthalpy:

substituent   molecule       product                   bond dissociation enthalpy (kcal/mol)
ethyl         CCCCCC(N)=O    [CH2]CCC + [CH2]C(N)=O    86.2
allyl         C=CCCCCC(N)=O  [CH2]CCC=C + [CH2]C(N)=O  86.5
aminomethyl   NCCCCC(N)=O    [CH2]CCN + [CH2]C(N)=O    87.2
fluoro        NC(=O)CCCF     [CH2]C(N)=O + [CH2]CF     88.3
methylperoxy  COOCCCC(N)=O   [CH2]COOC + [CH2]C(N)=O   88.8

Hydrolysis of the C(=O)-O bond with O:

substituent    molecule                           product                                reaction enthalpy (kcal/mol)
nitro          CS(=O)(=O)C(O)C(=O)OC[N+](=O)[O-]  CS(=O)(=O)C(O)C(=O)O + O=[N+]([O-])CO  -1.8
methoxy        COCOC(=O)C(O)S(C)(=O)=O            COCO + CS(=O)(=O)C(O)C(=O)O            2.2
acetamido      CC(=O)NCOC(=O)C(O)S(C)(=O)=O       CC(=O)NCO + CS(=O)(=O)C(O)C(=O)O       3.1
phenyl         CS(=O)(=O)C(O)C(=O)OCc1ccccc1      CS(=O)(=O)C(O)C(=O)O + OCc1ccccc1      5.2
dimethylamino  CN(C)COC(=O)C(O)S(C)(=O)=O         CN(C)CO + CS(=O)(=O)C(O)C(=O)O         7.3

Proton affinity:

substituent  molecule                              product                                     proton affinity (kcal/mol)
nitro        O=C1CC([N+](=O)[O-])CCN1[N+](=O)[O-]  O=[N+]([O-])C1CCN([N+](=O)[O-])C(=[OH+])C1  201.2
chloro       O=C1CC([N+](=O)[O-])CCN1Cl            O=[N+]([O-])C1CCN(Cl)C(=[OH+])C1            206.9
bromo        O=C1CC([N+](=O)[O-])CCN1Br            O=[N+]([O-])C1CCN(Br)C(=[OH+])C1            208.3
acetamido    CC(=O)NN1CCC([N+](=O)[O-])CC1=O       CC(=O)NN1CCC([N+](=O)[O-])CC1=[OH+]         212.6
ethyl        CCN1CCC([N+](=O)[O-])CC1=O            CCN1CCC([N+](=O)[O-])CC1=[OH+]              216.3